Conformers (calculated, isolated molecules, atoms numbered as in the SMILES, hydrogens last, ±0.1 kcal/mol)

OCCN1C[C@H]2CC[C@H]2[C@@H]1Oc1cnncn1:

| conformer | shape | energy above the lowest (kcal/mol) |
| --- | --- | --- |
| 1 | H18-O1-C2-C3 -36°; O1-C2-C3-N4 55°; C2-C3-N4-C5 -164°; C9-C10-O11-C12 83°; C10-O11-C12-C13 179°; hydrogen bond O1-H···N4 2.25 Å | 0.00 |
| 2 | H18-O1-C2-C3 -176°; O1-C2-C3-N4 -173°; C2-C3-N4-C5 62°; C9-C10-O11-C12 81°; C10-O11-C12-C13 180° | 3.43 |
| 3 | H18-O1-C2-C3 39°; O1-C2-C3-N4 -55°; C2-C3-N4-C5 -70°; C9-C10-O11-C12 -48°; C10-O11-C12-C13 179°; hydrogen bond O1-H···N4 2.26 Å | 3.50 |
| 4 | H18-O1-C2-C3 -36°; O1-C2-C3-N4 -62°; C2-C3-N4-C5 -71°; C9-C10-O11-C12 148°; C10-O11-C12-C13 -175°; hydrogen bond O1-H···N17 2.09 Å | 5.28 |

OCCN1C[C@H]2CC[C@@H]2[C@H]1Oc1cnncn1:

| conformer | shape | energy above the lowest (kcal/mol) |
| --- | --- | --- |
| 1 | H18-O1-C2-C3 -49°; O1-C2-C3-N4 57°; C2-C3-N4-C5 -165°; C9-C10-O11-C12 -76°; C10-O11-C12-C13 -177° | 0.00 |
| 2 | H18-O1-C2-C3 36°; O1-C2-C3-N4 -55°; C2-C3-N4-C5 154°; C9-C10-O11-C12 -76°; C10-O11-C12-C13 -178°; hydrogen bond O1-H···N4 2.24 Å | 1.55 |
| 3 | H18-O1-C2-C3 -36°; O1-C2-C3-N4 53°; C2-C3-N4-C5 68°; C9-C10-O11-C12 -75°; C10-O11-C12-C13 -179°; hydrogen bond O1-H···N4 2.22 Å | 1.63 |
| 4 | H18-O1-C2-C3 -36°; O1-C2-C3-N4 55°; C2-C3-N4-C5 -156°; C9-C10-O11-C12 63°; C10-O11-C12-C13 175°; hydrogen bond O1-H···N4 2.22 Å | 3.17 |

O=C(NCC1CC1)c1cccc(F)c1:

| conformer | shape | energy above the lowest (kcal/mol) |
| --- | --- | --- |
| 1 | O1-C2-N3-C4 -7°; C2-N3-C4-C5 -91°; N3-C4-C5-C6 150°; O1-C2-C8-C9 -157° | 0.00 |
| 2 | O1-C2-N3-C4 -5°; C2-N3-C4-C5 170°; N3-C4-C5-C6 149°; O1-C2-C8-C9 22° | 0.07 |
| 3 | O1-C2-N3-C4 0°; C2-N3-C4-C5 -97°; N3-C4-C5-C6 148°; O1-C2-C8-C9 -26° | 0.21 |
| 4 | O1-C2-N3-C4 -1°; C2-N3-C4-C5 -96°; N3-C4-C5-C6 38°; O1-C2-C8-C9 -156° | 0.90 |

O=Cc1cc(C=O)c(Cc2ccccc2)o1:

| conformer | shape | energy above the lowest (kcal/mol) |
| --- | --- | --- |
| 1 | O1-C2-C3-C4 0°; C4-C5-C6-O7 -176°; C5-C8-C9-C10 -94°; C8-C9-C10-C11 92° | 0.00 |
| 2 | O1-C2-C3-C4 0°; C4-C5-C6-O7 -178°; C5-C8-C9-C10 -89°; C8-C9-C10-C11 -80° | 0.03 |
| 3 | O1-C2-C3-C4 0°; C4-C5-C6-O7 -174°; C5-C8-C9-C10 -98°; C8-C9-C10-C11 -95° | 0.05 |
| 4 | O1-C2-C3-C4 180°; C4-C5-C6-O7 0°; C5-C8-C9-C10 -96°; C8-C9-C10-C11 -68° | 0.81 |
| 5 | O1-C2-C3-C4 180°; C4-C5-C6-O7 1°; C5-C8-C9-C10 -62°; C8-C9-C10-C11 -56° | 1.31 |

CN(C)[C@H]1CC[C@H]([N+](=O)[O-])C1=O:

| conformer | shape | energy above the lowest (kcal/mol) |
| --- | --- | --- |
| 1 | C1-N2-C4-C5 -74°; C6-C7-N8-O9 133° | 0.00 |
| 2 | C1-N2-C4-C5 172°; C6-C7-N8-O9 -56° | 0.27 |
| 3 | C1-N2-C4-C5 -66°; C6-C7-N8-O9 -81° | 1.38 |
| 4 | C1-N2-C4-C5 71°; C6-C7-N8-O9 100° | 2.38 |

CN(C)[C@H]1CC[C@@H]([N+](=O)[O-])C1=O:

| conformer | shape | energy above the lowest (kcal/mol) |
| --- | --- | --- |
| 1 | C1-N2-C4-C5 159°; C6-C7-N8-O9 -121° | 0.00 |
| 2 | C1-N2-C4-C5 67°; C6-C7-N8-O9 -116° | 0.89 |
| 3 | C1-N2-C4-C5 51°; C6-C7-N8-O9 -144° | 0.94 |
| 4 | C1-N2-C4-C5 -64°; C6-C7-N8-O9 45° | 0.98 |
| 5 | C1-N2-C4-C5 -55°; C6-C7-N8-O9 -134° | 1.98 |